## Bond strengths of OB(O)N1CC1, computed (gas phase, 298.15 K, ±1.8 kJ/mol)

bond  radicals formed      bond dissociation enthalpy (kJ/mol)
B-O   [OH] + O[B]N1CC1     612
O-H   [O]B(O)N1CC1 + [H]   483
B-N   O[B]O + C1C[N]1      468
C-H   OB(O)N1[CH]C1 + [H]  431